# Vibrations, computed (gas phase, harmonic)

## CN[C@H]1CC[C@H](N(C)C2CC2)[C@@](Br)([Si](C)(C)C)N1, C13H28BrN3Si

Harmonic vibrations (cm^-1): 54, 58, 65, 77, 95, 102, 119, 134, 138, 151, 164, 168, 178, 187, 192, 198, 214, 223, 226, 230, 239, 248, 278, 290, 306, 337, 349, 400, 420, 470, 483, 506, 529, 564, 633, 654, 685, 699, 701, 728, 746, 758, 768, 775, 789, 810, 841, 850, 861, 868, 878, 918, 966, 971, 989, 998, 1039, 1047, 1055, 1078, 1084, 1108, 1121, 1134, 1144, 1153, 1169, 1170, 1190, 1197, 1202, 1224, 1235, 1261, 1263, 1277, 1279, 1286, 1291, 1338, 1348, 1362, 1374, 1402, 1407, 1422, 1454, 1459, 1462, 1462, 1466, 1467, 1471, 1474, 1484, 1486, 1490, 1496, 1502, 1503, 1512, 1518, 1526, 1537, 2962, 2972, 3003, 3016, 3022, 3025, 3028, 3029, 3042, 3079, 3084, 3087, 3092, 3102, 3103, 3107, 3111, 3112, 3122, 3127, 3135, 3138, 3143, 3165, 3234, 3270, 3518, 3542
Zero-point energy: 253.1 kcal/mol
Entropy at 298.15 K (vibrations below 60 cm^-1 counted as 60): 653.0 J/(mol K)
Rotational constants (GHz): 0.391, 0.262, 0.239

## CN[C@H]1CC[C@@H](N(C)C2CC2)[C@](Br)([Si](C)(C)C)N1, C13H28BrN3Si

Harmonic vibrations (cm^-1): 46, 55, 61, 75, 80, 94, 101, 108, 123, 145, 151, 159, 164, 168, 190, 199, 205, 212, 216, 234, 240, 251, 256, 287, 308, 336, 350, 380, 431, 447, 488, 498, 528, 605, 632, 675, 687, 694, 699, 705, 734, 755, 766, 773, 786, 826, 837, 851, 858, 867, 875, 893, 942, 964, 970, 991, 1026, 1048, 1060, 1072, 1076, 1105, 1124, 1136, 1146, 1147, 1164, 1167, 1183, 1200, 1208, 1233, 1242, 1265, 1278, 1281, 1287, 1288, 1299, 1345, 1358, 1376, 1386, 1394, 1405, 1421, 1453, 1456, 1459, 1460, 1464, 1468, 1468, 1474, 1482, 1486, 1494, 1496, 1505, 1512, 1513, 1519, 1537, 1542, 2978, 2983, 2997, 3022, 3028, 3030, 3041, 3049, 3057, 3066, 3070, 3089, 3097, 3098, 3106, 3114, 3115, 3119, 3125, 3127, 3146, 3146, 3158, 3176, 3238, 3252, 3512, 3569
Zero-point energy: 253.0 kcal/mol
Entropy at 298.15 K (vibrations below 60 cm^-1 counted as 60): 664.7 J/(mol K)
Rotational constants (GHz): 0.400, 0.264, 0.230

## CN[C@H]1CC[C@@H](N(C)C2CC2)[C@@](Br)([Si](C)(C)C)N1, C13H28BrN3Si

Harmonic vibrations (cm^-1): 44, 48, 62, 66, 76, 99, 111, 119, 128, 149, 151, 158, 170, 179, 195, 200, 211, 219, 223, 233, 247, 255, 272, 307, 319, 332, 337, 378, 432, 447, 491, 501, 539, 548, 627, 655, 688, 696, 705, 741, 755, 770, 776, 787, 794, 824, 835, 856, 862, 867, 871, 892, 939, 968, 990, 999, 1017, 1049, 1056, 1065, 1077, 1110, 1122, 1143, 1148, 1158, 1167, 1178, 1200, 1206, 1214, 1232, 1244, 1265, 1278, 1282, 1287, 1292, 1314, 1350, 1355, 1374, 1382, 1398, 1402, 1410, 1453, 1455, 1459, 1461, 1462, 1465, 1467, 1472, 1480, 1481, 1489, 1493, 1503, 1505, 1513, 1516, 1526, 1530, 2966, 2989, 2995, 3024, 3027, 3034, 3043, 3048, 3062, 3077, 3084, 3086, 3093, 3099, 3103, 3104, 3114, 3132, 3134, 3136, 3136, 3145, 3145, 3156, 3236, 3250, 3511, 3539
Zero-point energy: 253.2 kcal/mol
Entropy at 298.15 K (vibrations below 60 cm^-1 counted as 60): 661.2 J/(mol K)
Rotational constants (GHz): 0.348, 0.264, 0.216

## C=CO[C@H](/C=C/O)C1CC1, C8H12O2

Harmonic vibrations (cm^-1): 57, 77, 85, 146, 154, 170, 236, 268, 330, 383, 420, 450, 490, 584, 610, 706, 778, 819, 824, 834, 892, 931, 963, 966, 991, 993, 1019, 1054, 1075, 1115, 1133, 1158, 1178, 1199, 1222, 1233, 1257, 1315, 1335, 1342, 1361, 1413, 1441, 1451, 1476, 1521, 1677, 1726, 3011, 3143, 3149, 3150, 3170, 3184, 3195, 3201, 3230, 3243, 3281, 3823
Zero-point energy: 116.7 kcal/mol
Entropy at 298.15 K (vibrations below 60 cm^-1 counted as 60): 428.6 J/(mol K)
Rotational constants (GHz): 1.388, 1.055, 0.668

## FC(F)/C=C/CCCl, C5H7ClF2

Harmonic vibrations (cm^-1): 41, 74, 80, 115, 223, 237, 296, 431, 490, 518, 608, 771, 780, 850, 985, 1003, 1053, 1073, 1087, 1116, 1166, 1201, 1263, 1293, 1318, 1334, 1365, 1374, 1434, 1490, 1503, 1735, 3053, 3088, 3101, 3106, 3137, 3153, 3178
Zero-point energy: 71.7 kcal/mol
Entropy at 298.15 K (vibrations below 60 cm^-1 counted as 60): 399.3 J/(mol K)
Rotational constants (GHz): 6.302, 0.451, 0.434